# Geometry, computed (gas phase, Å, at the energy minimum)

30
C11H18S
H 1.0104 -2.6236 -2.8522
S 1.4570 -2.5315 -0.5435
C 0.5054 -2.1287 -2.0240
H 0.8857 -1.7261 1.5984
H -2.2959 0.3528 -1.8160
H -0.0659 1.2153 -1.3260
C -0.7770 0.5248 1.2146
C -2.0268 0.7309 0.3363
C -1.7361 -0.0308 -0.9626
H -0.5543 -2.0624 0.6491
C 0.4401 -0.6270 -2.2535
H 1.4601 -0.2589 -2.3857
C 0.3186 -0.1051 0.2961
H 2.0098 2.2217 2.1079
H -1.9919 -1.0871 -0.8531
H -0.9965 -0.1657 2.0338
H -0.5812 2.1015 2.7340
H 2.4811 -0.0271 0.6767
H 1.4561 0.6929 2.7817
H -0.0978 -0.4278 -3.1849
C 1.6250 0.6450 0.6222
C 1.3419 1.3780 1.9378
C 0.4334 -1.5975 0.6134
H 1.8401 1.3749 -0.1620
H -0.4907 -2.5657 -1.9349
C -0.2274 0.1499 -1.1234
H -0.2117 2.6035 1.0850
H -2.1446 1.7934 0.1123
H -2.9428 0.4013 0.8242
C -0.1242 1.7788 1.7985

Structure: C1C[C@H]2CC[C@@H]3CCSC[C@]23C1